## Tautomeric equilibria (computed, gas phase, 298.15 K, ±0.015 eV)

tautomer A: tautomer B; ΔH (A to B) (eV); ΔG (A to B) (eV); B at equilibrium (%)
- O=[N+]([O-])C(Cl)Cl: [O-][N+](O)=C(Cl)Cl; 0.558; 0.561; <1
- C#CCCC=C=O: C#CCCC#CO; 1.302; 1.246; <1
- C=C(C)C(=C=O)CCC(C)=O: C=C(O)CCC(=C=O)C(=C)C; 0.551; 0.568; <1
- C=C(C)C(=C=O)CCC(C)=O: C=C(C)C(=C=O)CC=C(C)O; 0.520; 0.524; <1
- C=CCCC=C=O: C=CCCC#CO; 1.308; 1.249; <1
- CC#CCC(=C=O)NC(C)=O: CC#CCC(=C=O)N=C(C)O; 0.511; 0.523; <1
- CC#CCC(=C=O)NC(C)=O: C=C(O)NC(=C=O)CC#CC; 1.057; 1.062; <1
- CC#CCC=C=O: CC#CCC#CO; 1.345; 1.289; <1
- CC(=C=O)C(N)=O: CC(=C=O)C(=N)O; 0.466; 0.498; <1
- CC(=C=O)CC(=O)O: CC(=C=O)C=C(O)O; 1.029; 1.010; <1